## Acidities (calculated, gas phase, 298.15 K, from a machine-learned potential, ±1.9 kJ/mol)

### CC1CC(CO)C(=O)O1

| ion formed | atom | deprotonation enthalpy (kJ/mol) |
| --- | --- | --- |
| CC1C[C-](CO)C(=O)O1 | C | 1517 |
| CC1CC(C[O-])C(=O)O1 | O | 1527 |

### CC(CN)CBr

| ion formed | atom | deprotonation enthalpy (kJ/mol) |
| --- | --- | --- |
| CC(C[NH-])CBr | N | 1622 |

### Nc1cccnc1S

| ion formed | atom | deprotonation enthalpy (kJ/mol) |
| --- | --- | --- |
| Nc1cccnc1[S-] | S | 1406 |
| [NH-]c1cccnc1S | N | 1494 |